Bonds broken and formed, computed (gas phase, 298.15 K, bond dissociation enthalpies in kJ/mol, ±2 kJ/mol)

C#Cc1cccc(OC)n1 + hydrogen peroxide, OO -> hydroxyacetylene, C#CO + COc1cccc(O)n1: ΔH -222.2 kJ/mol
  broken: C-C in C#Cc1cccc(OC)n1 560.7, O-O in hydrogen peroxide, OO 209.5
  formed: C-O in hydroxyacetylene, C#CO 512.3, C-O in COc1cccc(O)n1 480.1

CCCC(=O)C=CCC(C)=O + bromine, BrBr -> bromoethane, CCBr + CC(=O)CC=CC(=O)CBr: ΔH -16.8 kJ/mol
  broken: C-C in CCCC(=O)C=CCC(C)=O 350.4, Br-Br in bromine, BrBr 192.5
  formed: C-Br in bromoethane, CCBr 296.5, C-Br in CC(=O)CC=CC(=O)CBr 263.2

O=C(CCO)c1cccc(F)c1 + hydrogen peroxide, OO -> O=C(O)CCO + Oc1cccc(F)c1: ΔH -305.3 kJ/mol
  broken: C-C in O=C(CCO)c1cccc(F)c1 413.8, O-O in hydrogen peroxide, OO 209.5
  formed: C-O in O=C(O)CCO 462.1, C-O in Oc1cccc(F)c1 466.5

CCC(F)Br + hydrogen bromide, Br -> FC(Br)CCBr + hydrogen, [H][H]: ΔH 59.2 kJ/mol
  broken: C-H in CCC(F)Br 426.5, Br-H in hydrogen bromide, Br 364.7
  formed: C-Br in FC(Br)CCBr 296.6, H-H in hydrogen, [H][H] 435.4